Reaction energies, computed (gas phase, 298.15 K, ±0.03 eV)

| reaction | reaction enthalpy (eV) |
| --- | --- |
| C#CCCC(O)C(O)C=C + ClCl = C#CCCC(O)C(O)(Cl)C=C + Cl | -1.486 |